## Isomers, calculated (gas phase, 298.15 K)

### C9H9NO5 (±0.7 kcal/mol)

isomer: enthalpy above the lowest of these (kcal/mol)
COC(=O)N(Oc1ccccc1)C(=O)O: 0.0
COC(=O)OC(=O)c1ccccc1NO: 3.7
CC(=O)OCOc1cccc([N+](=O)[O-])c1: 40.0
COCOC(=O)c1cccc([N+](=O)[O-])c1: 44.7
CC(=O)Oc1cccc(OC[N+](=O)[O-])c1: 45.4
COC(=O)COc1cccc([N+](=O)[O-])c1: 48.2

### C13H14F2N2O3S (±0.9 kcal/mol)

CC(C)c1cc(C(=O)C[N+](=O)[O-])c(C(F)F)c2c1SCN2: 0.0
CSc1c(C=O)cc(OCC(F)F)c(C#CCN)c1NO: 30.4

### C10H9FO3 (±0.6 kcal/mol)

O=C(F)CCC(=O)Oc1ccccc1: 0.0
CC(=O)COC(=O)c1cccc(F)c1: 11.9
O=C(/C=C/[C@H](O)F)Oc1ccccc1: 24.3

### C10H16O2S (±0.6 kcal/mol)

O[C@]12CS[C@H]3CCC[C@@H]3[C@H]1CCO2: 0.0
C1C[C@H]2CS[C@H]3OCO[C@H]3C[C@H]2C1: 18.6
C=CC(C=C)C[C@H](C=C)S(C)(=O)=O: 50.5

### C15H19N5O3 (±0.3 kcal/mol)

C[C@H](C[C@@H](C)[C@@H](N)Nc1ncno1)Oc1c(O)cccc1C#N: 0.0
C[C@@H](C[C@@H](C)Oc1c(O)cccc1C#N)[C@@H](N)Nc1ncno1: 1.9
C[C@@H](C[C@@H](C)Oc1c(O)cccc1C#N)[C@H](N)Nc1ncno1: 2.1
C[C@H](C[C@@H](C)[C@H](N)Nc1ncno1)Oc1c(O)cccc1C#N: 2.8

### C7H12FNO (±0.2 kcal/mol)

C=C[C@H](F)N/C=C\CCO: 0.0
C=C[C@H](F)N/C=C/CCO: 1.6

### C5H7N3O (±0.19 kcal/mol)

N#CC/C=N/C(=O)CN: 0.0
N#CC/C=N\C(=O)CN: 1.5

### C6H9NO2 (±0.4 kcal/mol)

CC(=O)/C(C)=C/C(N)=O: 0.0
CC[C@H](O)C(=O)CC#N: 11.4
C=C(C)C(O)(O)CC#N: 15.0
N#CC/C=C(\O)CCO: 20.2
N#CCC(O)(O)C1CC1: 21.3
CO/C=C(\O)CCC#N: 30.2
C=CC[C@](O)(C#N)OC: 32.9
CC#CCC(=O)[C@H](N)O: 40.5
C#CCC(=O)C[C@H](N)O: 42.1
C#CC[C@H](O)C(=O)CN: 48.2
C=CC/C=C(\C)[N+](=O)[O-]: 87.9
C/C(=C\C1CC1)[N+](=O)[O-]: 91.2